Bond lengths and angles, calculated (gas phase, atoms numbered as in the SMILES, hydrogens last)

**CCOC(F)(F)OCCc1cnsc1**

{"bond": "C1-C2", "length_angstrom": 1.506}
{"bond": "C2-O3", "length_angstrom": 1.440}
{"bond": "O3-C4", "length_angstrom": 1.341}
{"bond": "C4-F5", "length_angstrom": 1.344}
{"bond": "C4-F6", "length_angstrom": 1.365}
{"bond": "C4-O7", "length_angstrom": 1.355}
{"bond": "O7-C8", "length_angstrom": 1.432}
{"bond": "C8-C9", "length_angstrom": 1.516}
{"bond": "C9-C10", "length_angstrom": 1.499}
{"bond": "C10:C11", "length_angstrom": 1.421}
{"bond": "C11:N12", "length_angstrom": 1.318}
{"bond": "N12:S13", "length_angstrom": 1.645}
{"bond": "S13:C14", "length_angstrom": 1.698}
{"bond": "C14:C10", "length_angstrom": 1.371}

{"angle": "C1-C2-O3", "value_degrees": 106.9}
{"angle": "C2-O3-C4", "value_degrees": 115.0}
{"angle": "O3-C4-F5", "value_degrees": 107.4}
{"angle": "O3-C4-F6", "value_degrees": 111.3}
{"angle": "O3-C4-O7", "value_degrees": 111.5}
{"angle": "F5-C4-F6", "value_degrees": 105.4}
{"angle": "F5-C4-O7", "value_degrees": 111.2}
{"angle": "F6-C4-O7", "value_degrees": 109.8}
{"angle": "C4-O7-C8", "value_degrees": 116.0}
{"angle": "O7-C8-C9", "value_degrees": 106.8}
{"angle": "C8-C9-C10", "value_degrees": 112.3}
{"angle": "C9-C10-C11", "value_degrees": 124.5}
{"angle": "C9-C10-C14", "value_degrees": 126.3}
{"angle": "C11-C10-C14", "value_degrees": 109.1}

**C/C(=N/O)Oc1ccccc1**

{"bond": "C1-C2", "length_angstrom": 1.486}
{"bond": "C2=N3", "length_angstrom": 1.275}
{"bond": "N3-O4", "length_angstrom": 1.399}
{"bond": "C2-O5", "length_angstrom": 1.364}
{"bond": "O5-C6", "length_angstrom": 1.381}
{"bond": "C6:C7", "length_angstrom": 1.387}
{"bond": "C7:C8", "length_angstrom": 1.391}
{"bond": "C8:C9", "length_angstrom": 1.389}
{"bond": "C9:C10", "length_angstrom": 1.391}
{"bond": "C10:C11", "length_angstrom": 1.388}
{"bond": "C11:C6", "length_angstrom": 1.388}

{"angle": "C1-C2-N3", "value_degrees": 120.1}
{"angle": "C1-C2-O5", "value_degrees": 114.7}
{"angle": "N3-C2-O5", "value_degrees": 125.0}
{"angle": "C2-N3-O4", "value_degrees": 111.7}
{"angle": "C2-O5-C6", "value_degrees": 119.7}
{"angle": "O5-C6-C7", "value_degrees": 123.1}
{"angle": "O5-C6-C11", "value_degrees": 115.7}
{"angle": "C7-C6-C11", "value_degrees": 121.1}
{"angle": "C6-C7-C8", "value_degrees": 118.9}
{"angle": "C7-C8-C9", "value_degrees": 120.8}
{"angle": "C8-C9-C10", "value_degrees": 119.4}
{"angle": "C9-C10-C11", "value_degrees": 120.5}
{"angle": "C10-C11-C6", "value_degrees": 119.3}